**Vibrations, computed (isolated molecules, harmonic)**

O=C(NC1CC1)N[C@@H]1[C@@H](CO)CCC[C@@H]1Cl, C11H19ClN2O2

Harmonic vibrations (cm^-1): 20, 41, 66, 80, 91, 108, 123, 144, 162, 209, 220, 242, 248, 289, 328, 370, 378, 391, 404, 412, 462, 506, 517, 564, 583, 607, 697, 720, 780, 784, 846, 851, 858, 874, 888, 907, 960, 965, 996, 1013, 1047, 1055, 1064, 1070, 1085, 1086, 1101, 1123, 1138, 1143, 1181, 1204, 1206, 1212, 1239, 1240, 1256, 1267, 1279, 1300, 1311, 1323, 1347, 1350, 1378, 1387, 1393, 1401, 1406, 1422, 1451, 1458, 1468, 1483, 1494, 1503, 1512, 1523, 1574, 1741, 3004, 3006, 3010, 3027, 3041, 3045, 3052, 3074, 3092, 3100, 3120, 3136, 3150, 3157, 3242, 3254, 3628, 3639, 3856
Zero-point energy: 189.5 kcal/mol
Entropy at 298.15 K (vibrations below 60 cm^-1 counted as 60): 544.4 J/(mol K)
Rotational constants (GHz): 0.694, 0.328, 0.288

O=C(NC1CC1)N[C@@H]1[C@@H](CO)CCC[C@H]1Cl, C11H19ClN2O2

Harmonic vibrations (cm^-1): 30, 44, 54, 84, 94, 108, 127, 174, 194, 199, 232, 250, 301, 317, 326, 344, 383, 401, 412, 427, 462, 486, 509, 605, 639, 676, 753, 770, 777, 780, 839, 842, 863, 868, 910, 914, 947, 962, 990, 1014, 1024, 1054, 1064, 1075, 1078, 1115, 1123, 1131, 1141, 1154, 1162, 1172, 1200, 1213, 1217, 1243, 1248, 1272, 1279, 1282, 1302, 1325, 1353, 1371, 1378, 1382, 1391, 1404, 1413, 1414, 1466, 1467, 1494, 1496, 1506, 1508, 1512, 1514, 1567, 1739, 2992, 3023, 3027, 3040, 3043, 3051, 3071, 3078, 3083, 3090, 3104, 3152, 3156, 3163, 3243, 3259, 3615, 3624, 3672
Zero-point energy: 189.9 kcal/mol
Entropy at 298.15 K (vibrations below 60 cm^-1 counted as 60): 538.9 J/(mol K)
Rotational constants (GHz): 0.745, 0.286, 0.221

O=C(NC1CC1)N[C@@H]1[C@H](CO)CCC[C@@H]1Cl, C11H19ClN2O2

Harmonic vibrations (cm^-1): 34, 61, 68, 101, 102, 116, 149, 175, 203, 214, 242, 255, 281, 303, 347, 354, 366, 385, 466, 480, 515, 542, 578, 629, 650, 682, 704, 774, 783, 794, 812, 850, 855, 882, 886, 906, 955, 962, 986, 992, 1006, 1042, 1049, 1061, 1089, 1097, 1101, 1141, 1143, 1158, 1167, 1191, 1205, 1211, 1221, 1251, 1255, 1277, 1289, 1289, 1327, 1340, 1355, 1370, 1380, 1382, 1392, 1403, 1422, 1432, 1452, 1454, 1467, 1491, 1496, 1500, 1507, 1511, 1575, 1736, 2978, 3018, 3024, 3038, 3047, 3063, 3070, 3082, 3092, 3095, 3107, 3129, 3150, 3159, 3242, 3255, 3608, 3624, 3707
Zero-point energy: 190.4 kcal/mol
Entropy at 298.15 K (vibrations below 60 cm^-1 counted as 60): 528.8 J/(mol K)
Rotational constants (GHz): 0.549, 0.403, 0.294

CC(=O)/C(Cc1ccc([N+](=O)[O-])cc1)=N/O, C10H10N2O4

Harmonic vibrations (cm^-1): 18, 40, 49, 66, 71, 118, 125, 172, 222, 238, 282, 300, 355, 395, 410, 419, 441, 487, 512, 529, 545, 609, 613, 641, 683, 714, 753, 798, 825, 855, 872, 888, 930, 983, 989, 1001, 1005, 1037, 1049, 1109, 1129, 1134, 1199, 1205, 1226, 1318, 1335, 1345, 1351, 1386, 1400, 1419, 1451, 1470, 1478, 1479, 1534, 1584, 1648, 1655, 1683, 1747, 3061, 3084, 3136, 3143, 3172, 3200, 3201, 3234, 3234, 3828
Zero-point energy: 122.4 kcal/mol
Entropy at 298.15 K (vibrations below 60 cm^-1 counted as 60): 516.4 J/(mol K)
Rotational constants (GHz): 1.071, 0.265, 0.233

CC(=O)/C(Cc1ccc([N+](=O)[O-])cc1)=N\O, C10H10N2O4

Harmonic vibrations (cm^-1): 23, 28, 40, 53, 60, 115, 184, 189, 249, 268, 281, 293, 316, 368, 394, 416, 422, 468, 494, 528, 531, 623, 641, 653, 683, 690, 722, 777, 820, 853, 872, 884, 915, 987, 997, 999, 1002, 1037, 1047, 1117, 1132, 1135, 1198, 1200, 1228, 1316, 1324, 1338, 1350, 1387, 1396, 1410, 1449, 1466, 1474, 1479, 1534, 1585, 1649, 1656, 1681, 1743, 3059, 3075, 3133, 3139, 3165, 3185, 3199, 3234, 3236, 3838
Zero-point energy: 122.1 kcal/mol
Entropy at 298.15 K (vibrations below 60 cm^-1 counted as 60): 515.5 J/(mol K)
Rotational constants (GHz): 1.142, 0.253, 0.239

CC(=O)Nc1ccc(C)cc1, C9H11NO

Harmonic vibrations (cm^-1): 23, 34, 44, 68, 156, 166, 296, 321, 342, 384, 415, 504, 513, 524, 614, 636, 656, 717, 785, 823, 855, 858, 952, 970, 991, 1012, 1017, 1038, 1057, 1065, 1137, 1202, 1242, 1257, 1269, 1334, 1343, 1403, 1418, 1435, 1478, 1497, 1498, 1501, 1550, 1568, 1640, 1667, 1762, 3038, 3053, 3104, 3126, 3127, 3160, 3168, 3175, 3182, 3255, 3636
Zero-point energy: 114.5 kcal/mol
Entropy at 298.15 K (vibrations below 60 cm^-1 counted as 60): 438.7 J/(mol K)
Rotational constants (GHz): 3.578, 0.551, 0.480